**Electron affinities of radicals (calculated, gas phase, 298.15 K, ±0.02 eV)**

radical,anion,electron affinity (eV)
N#C[CH][SiH2]CC(N)=O,N#C[CH-][SiH2]CC(N)=O,2.679
N#CC[SiH2][CH]C(N)=O,N#CC[SiH2][CH-]C(N)=O,2.617
[CH2]C(=O)C1CCN=N1,[CH2-]C(=O)C1CCN=N1,2.235
CC(=O)[C]1CCN=N1,CC(=O)[C-]1CCN=N1,2.254
C=CC(C)[N]C=CCO,C=CC(C)[N-]C=CCO,1.736
C=CC(C)NC=CC[O],C=CC(C)NC=CC[O-],2.222
[CH2]C(=O)Oc1nc2ccc(SC)cc2[nH]1,[CH2-]C(=O)Oc1nc2ccc(SC)cc2[nH]1,2.934
CSc1ccc2c(c1)[N]C(OC(C)=O)=N2,CSc1ccc2nc(OC(C)=O)[n-]c2c1,3.420
[S]C=Cc1ccccn1,[S-]C=Cc1ccccn1,2.504
C=CC1C[CH]C(=O)C(F)C1,C=CC1C[CH-]C(=O)C(F)C1,2.008
C=CC1CCC(=O)[C](F)C1,C=CC1CCC(=O)[C-](F)C1,1.693
[CH2]C(=O)Oc1cccc(OCCO)c1,[CH2-]C(=O)Oc1cccc(OCCO)c1,2.336
CC(=O)Oc1cccc(OCC[O])c1,CC(=O)Oc1cccc(OCC[O-])c1,2.442
COC(=O)[C]1CC(C(C)C)C(=O)O1,COC(=O)[C-]1CC(C(C)C)C(=O)O1,1.693
COC(=O)C1C[C](C(C)C)C(=O)O1,COC(=O)C1C[C-](C(C)C)C(=O)O1,1.868
O=[N+]([O-])C1=C[N]c2cc([N+](=O)[O-])ccc21,O=[N+]([O-])c1ccc2c([N+](=O)[O-])c[n-]c2c1,4.184
CC(C)c1cccc([N]C(=O)CN)c1,CC(C)c1cccc([N-]C(=O)CN)c1,2.820
CC(C)c1cccc(NC(=O)[CH]N)c1,CC(C)c1cccc(NC(=O)[CH-]N)c1,1.224